# Electron affinities of radicals (computed, isolated molecules, 298.15 K, ±3 kJ/mol)

radical: anion | electron affinity (kJ/mol)
COC(=O)c1nc2ccc(C[NH])cc2[nH]1: COC(=O)c1nc2ccc(C[NH-])cc2[nH]1 | 123.4
COC(=O)c1nc2ccc(C[O])cc2[nH]1: COC(=O)c1nc2ccc(C[O-])cc2[nH]1 | 230.1
COC(=O)C1=Nc2ccc(C3CC3)cc2[N]1: COC(=O)c1nc2ccc(C3CC3)cc2[n-]1 | 325.6
COC(=O)C1=Nc2ccc(C)cc2[N]1: COC(=O)c1nc2ccc(C)cc2[n-]1 | 330.4
COC(=O)C1=Nc2ccc(CN)cc2[N]1: COC(=O)c1nc2ccc(CN)cc2[n-]1 | 342.5
COC(=O)C1=Nc2ccc(CO)cc2[N]1: COC(=O)c1nc2ccc(CO)cc2[n-]1 | 355.9